Geometry (calculated, gas phase, Å, at the energy minimum):

19
C6H10O2S
S 0.37 2.25 -0.77
C -0.38 -1.52 0.43
O -1.58 -1.71 -0.31
C 1.97 1.45 -0.33
H -0.90 1.04 0.87
H 0.56 -0.58 -1.23
H -3.24 -0.78 -0.94
O -1.73 0.55 -0.93
H 2.56 2.15 0.25
H -2.66 -0.29 0.69
C 0.37 -0.35 -0.18
C -0.58 0.83 -0.16
C -2.37 -0.55 -0.33
H 0.17 -2.45 0.36
H 2.47 -0.53 0.40
H 1.47 0.41 1.51
H 2.50 1.21 -1.25
H -0.61 -1.32 1.48
C 1.64 0.17 0.45
SMILES: C1OC[C@@H]2CCS[C@H]2O1

28
C9H15NO3
C 0.91 -0.11 -1.57
H 1.38 1.55 1.47
C 2.37 -1.77 -0.97
H -2.38 0.08 2.47
C 1.68 0.47 -0.39
H 0.62 2.30 0.07
O 1.75 -1.11 -2.09
C -0.49 0.67 0.85
H -1.35 1.17 -1.03
H -0.34 -0.23 1.45
C -2.54 -0.32 -0.07
O -3.26 0.63 0.70
H 0.74 0.61 -2.38
H -3.14 1.71 2.39
C -2.55 0.98 1.86
C -1.18 0.26 -0.44
H -3.14 -0.54 -0.95
H 1.66 -1.20 1.00
C 0.84 1.34 0.55
H 3.27 -0.59 0.64
O -1.31 1.58 1.57
C 2.29 -0.79 0.21
H -2.39 -1.24 0.50
H -0.82 -1.13 -1.89
H 3.39 -1.99 -1.28
N -0.34 -0.71 -1.10
H 2.48 1.08 -0.82
H 1.85 -2.70 -0.76
SMILES: C1C[C@@H]2C[C@H]3OCOC[C@@H]3N[C@@H]2O1

28
C9H15NO3
O 2.39 0.03 1.50
H -1.32 1.24 -0.28
C -3.38 -0.17 -0.77
H -2.44 -1.37 2.08
H 2.98 -0.28 -1.38
H 1.43 -1.37 0.34
C 1.27 0.63 -0.43
C -1.11 0.23 -0.65
N 0.04 -0.25 1.47
C -1.03 -0.69 0.57
H -3.57 0.86 -0.43
H 3.08 1.49 -1.35
H 0.12 0.97 -2.25
H 3.69 1.51 0.96
O -3.39 -1.03 0.33
C -2.38 -0.66 1.26
H 1.03 1.61 0.00
H -0.87 -1.71 0.19
C 1.28 -0.34 0.73
H 4.26 -0.13 0.62
H -4.16 -0.50 -1.45
O -2.17 -0.20 -1.48
C 3.39 0.53 0.60
C 2.75 0.61 -0.79
H 0.38 -0.73 -1.86
C 0.19 0.26 -1.43
H -2.57 0.35 1.65
H 0.08 -0.86 2.28
SMILES: C1C[C@H]2C[C@H]3OCOC[C@@H]3N[C@@H]2O1

20
C6H10O3S
H -1.87 1.23 1.70
H -0.64 1.99 -1.88
C 0.04 -0.24 -0.81
H 1.61 -1.47 2.38
O 0.22 -0.24 1.61
H 0.90 2.83 -1.52
C -0.69 -0.12 0.53
O 0.89 0.86 -1.10
C -1.46 1.17 0.69
C 0.94 -1.44 1.53
H 0.26 -2.37 -0.81
H 1.58 -1.49 -1.64
H -0.71 -0.34 -1.60
H 0.24 -2.29 1.55
C 0.20 2.07 -1.17
H -1.40 -0.96 0.57
H -2.29 1.18 -0.02
C 0.91 -1.48 -0.78
O 1.72 -1.52 0.37
S -0.43 2.63 0.42
SMILES: C1OC[C@@H]2OCSC[C@@H]2O1

20
C6H10O2S2
C -0.69 -1.65 -2.12
O -0.19 1.66 0.76
S 0.47 -2.01 -0.78
H -0.72 2.02 -1.70
O 0.45 0.26 2.50
H 0.61 -1.73 2.14
S -0.49 -0.02 -2.86
H 0.36 2.26 2.59
C 0.64 1.50 1.88
H 1.15 0.82 -0.58
H -1.71 -1.77 -1.76
H 1.69 1.60 1.57
C -0.05 -0.70 0.35
H 1.86 -0.73 1.36
C 0.79 -0.79 1.62
C 0.11 0.70 -0.24
C -0.83 0.98 -1.39
H -1.86 0.83 -1.07
H -0.50 -2.38 -2.90
H -1.10 -0.84 0.62
SMILES: C1OC[C@@H]2SCSC[C@H]2O1

16
C5H7NS3
H -1.23 -2.25 1.09
C 0.10 -0.79 0.09
H -1.21 0.55 1.17
H 0.47 -2.81 0.90
S 0.75 1.82 0.80
S -0.22 1.07 -2.05
C -0.14 0.31 1.11
H -0.29 -1.32 -2.05
C -0.18 -1.95 1.03
C 0.06 -0.56 -1.36
C -0.29 2.20 -0.63
N 1.33 -0.86 -0.68
H 0.03 3.16 -1.02
H -1.32 2.28 -0.28
S 0.27 -0.86 2.46
H 1.86 0.01 -0.57
SMILES: C1S[C@@H]2SC[C@]23N[C@@H]3S1